**Calculated reaction enthalpies from bond strengths (isolated molecules, 298.15 K, bond dissociation enthalpies in kcal/mol, machine-learned potential, ±0.5 kcal/mol)**

CC(Cl)C1CCC1 + BrBr (bromine) -> ClC(CBr)C1CCC1 + Br (hydrogen bromide); broken C-H in CC(Cl)C1CCC1 101.6, Br-Br in BrBr (bromine) 46.0; formed C-Br in ClC(CBr)C1CCC1 69.9, H-Br in Br (hydrogen bromide) 87.2; ΔH 147.6 - 157.1 = -9.5 kcal/mol

CC(C)CC(C)C + C (methane) -> CCC(C)CC(C)C + [H][H] (hydrogen); broken C-H in CC(C)CC(C)C 101.8, C-H in C (methane) 104.7; formed C-C in CCC(C)CC(C)C 89.1, H-H in [H][H] (hydrogen) 104.1; ΔH 206.5 - 193.2 = 13.3 kcal/mol